Conformers (computed, isolated molecules, atoms numbered as in the SMILES, hydrogens last, from a machine-learned potential, ±0.004 eV):

C[C@H](c1ccncc1)[C@@]12CCCC[C@H]1NCCNC2:

| conformer | shape | energy above the lowest (eV) |
| --- | --- | --- |
| 1 | C1-C2-C3-C4 139°; C1-C2-C9-C10 -168°; C2 on C9 axial; C19 on C9 equatorial; N15 on C14 equatorial | 0.000 |
| 2 | C1-C2-C3-C4 134°; C1-C2-C9-C10 -165°; C2 on C9 axial; C19 on C9 equatorial; N15 on C14 equatorial | 0.131 |
| 3 | C1-C2-C3-C4 -40°; C1-C2-C9-C10 53°; C2 on C9 axial; C19 on C9 equatorial; N15 on C14 equatorial | 0.136 |
| 4 | C1-C2-C3-C4 135°; C1-C2-C9-C10 69°; C2 on C9 axial; C19 on C9 equatorial; N15 on C14 equatorial | 0.137 |
| 5 | C1-C2-C3-C4 132°; C1-C2-C9-C10 68°; C2 on C9 axial; C19 on C9 equatorial; N15 on C14 equatorial | 0.160 |

C[C@H](c1ccncc1)[C@@]12CCCC[C@@H]1NCCNC2:

| conformer | shape | energy above the lowest (eV) |
| --- | --- | --- |
| 1 | C1-C2-C3-C4 138°; C1-C2-C9-C10 62°; C2 on C9 equatorial; C19 on C9 axial; N15 on C14 equatorial | 0.000 |
| 2 | C1-C2-C3-C4 131°; C1-C2-C9-C10 -175° | 0.087 |
| 3 | C1-C2-C3-C4 137°; C1-C2-C9-C10 67° | 0.130 |
| 4 | C1-C2-C3-C4 139°; C1-C2-C9-C10 70° | 0.135 |
| 5 | C1-C2-C3-C4 -59°; C1-C2-C9-C10 -176°; C2 on C9 equatorial; C19 on C9 axial; N15 on C14 equatorial | 0.205 |

CN(C)c1nc(NC(=O)Nc2nnno2)cnc1S:

| conformer | shape | energy above the lowest (eV) |
| --- | --- | --- |
| 1 | C1-N2-C4-N5 -13°; N5-C6-N7-C8 -180°; C6-N7-C8-O9 0°; N7-C8-N10-C11 -1°; C8-N10-C11-N12 1°; hydrogen bond N7-H···N12 1.97 Å | 0.000 |
| 2 | C1-N2-C4-N5 -16°; N5-C6-N7-C8 -180°; C6-N7-C8-O9 1°; N7-C8-N10-C11 0°; C8-N10-C11-N12 0°; hydrogen bond N7-H···N12 1.97 Å | 0.017 |
| 3 | C1-N2-C4-N5 117°; N5-C6-N7-C8 -4°; C6-N7-C8-O9 -178°; N7-C8-N10-C11 -178°; C8-N10-C11-N12 180°; hydrogen bond N10-H···N5 1.82 Å | 0.090 |

NC[C@H]1CCC[C@]2(CCO)CC[C@H](O)C[C@H]12:

| conformer | shape | energy above the lowest (eV) |
| --- | --- | --- |
| 1 | H17-N1-C2-C3 -173°; N1-C2-C3-C4 71°; C6-C7-C8-C9 -45°; C7-C8-C9-O10 -175°; C8-C9-O10-H32 58° | 0.000 |
| 2 | H17-N1-C2-C3 79°; N1-C2-C3-C4 -178°; C6-C7-C8-C9 -47°; C7-C8-C9-O10 85°; C8-C9-O10-H32 -180° | 0.016 |
| 3 | H17-N1-C2-C3 -52°; N1-C2-C3-C4 -180°; C6-C7-C8-C9 -47°; C7-C8-C9-O10 84°; C8-C9-O10-H32 178° | 0.018 |
| 4 | H17-N1-C2-C3 171°; N1-C2-C3-C4 -61°; C6-C7-C8-C9 -56°; C7-C8-C9-O10 -176°; C8-C9-O10-H32 -57° | 0.031 |
| 5 | H17-N1-C2-C3 -56°; N1-C2-C3-C4 177°; C6-C7-C8-C9 -173°; C7-C8-C9-O10 -179°; C8-C9-O10-H32 60° | 0.036 |

CS(=O)(=O)c1ccc(CC#N)s1:

| conformer | shape | energy above the lowest (eV) |
| --- | --- | --- |
| 1 | C1-S2-C5-C6 -95°; C7-C8-C9-C10 3° | 0.000 |
| 2 | C1-S2-C5-C6 95°; C7-C8-C9-C10 -112° | 0.024 |
| 3 | C1-S2-C5-C6 -1°; C7-C8-C9-C10 1° | 0.163 |

C/N=C(/CC(C)C)S(C)(=O)=O:

| conformer | shape | energy above the lowest (eV) |
| --- | --- | --- |
| 1 | N2-C3-C4-C5 -103°; C3-C4-C5-C6 -177°; N2-C3-S8-C9 70° | 0.000 |
| 2 | N2-C3-C4-C5 -103°; C3-C4-C5-C6 -172°; N2-C3-S8-C9 -65° | 0.007 |
| 3 | N2-C3-C4-C5 79°; C3-C4-C5-C6 61°; N2-C3-S8-C9 65° | 0.030 |
| 4 | N2-C3-C4-C5 104°; C3-C4-C5-C6 -62°; N2-C3-S8-C9 161° | 0.036 |
| 5 | N2-C3-C4-C5 -85°; C3-C4-C5-C6 67°; N2-C3-S8-C9 -63° | 0.063 |